Geometry, computed (isolated molecules, Å, at the energy minimum)

35
C16H15ClN2O
H 1.259 -1.435 -0.524
C -1.086 0.500 -0.249
C 0.620 -2.091 -1.099
H 0.371 -3.473 -4.185
C 0.642 2.285 0.926
H -1.232 -3.198 1.479
H -1.387 2.006 -1.736
C 0.193 4.026 -0.874
H 1.254 4.261 -0.932
C 0.126 -3.245 -3.158
H -0.968 -1.161 2.603
C -1.301 -3.529 -1.238
C -0.866 -2.355 0.904
H -0.095 5.226 0.751
C 0.935 -2.386 -2.419
O 2.185 -0.521 4.267
C 1.171 0.726 2.773
H -1.617 -4.498 -3.124
C -0.433 0.122 0.926
C 0.452 1.035 1.532
C 0.001 2.666 -0.251
C -0.758 -1.179 1.541
C -0.513 -2.646 -0.496
H -1.779 -0.194 -0.704
H -0.184 3.991 -1.896
N 1.542 -0.470 3.027
H 1.405 1.526 3.467
H 2.445 -1.443 4.329
C -0.990 -3.821 -2.562
N -0.473 5.129 -0.183
C -0.869 1.740 -0.824
H 1.816 -1.951 -2.869
H -2.169 -3.981 -0.775
Cl 1.757 3.410 1.652
H -1.458 4.926 -0.080

Structure: NCc1ccc(/C=C\c2ccccc2)c(/C=N/O)c1Cl

35
C16H15ClN2O
C -1.027 -1.370 2.205
H 2.464 -1.775 -1.155
H -3.428 -0.204 2.516
H -3.748 -1.756 2.166
H -2.089 -2.535 3.654
C 2.246 0.256 -1.542
C -2.065 -1.508 3.291
C 2.324 2.735 -1.487
H 3.101 0.215 -2.208
C 0.323 4.066 -1.322
H -1.519 2.964 -1.269
C 0.174 1.659 -1.388
H -0.158 0.397 3.035
C 1.708 3.979 -1.411
H -0.421 0.756 -1.405
H -0.158 5.032 -1.269
C 1.568 1.560 -1.456
H -1.770 -0.878 4.129
C -0.127 -0.305 2.211
H -0.774 -1.560 -3.405
C 0.871 -1.027 0.129
O -0.620 -1.567 -2.457
H 2.308 4.878 -1.427
N -0.241 -2.892 -2.228
Cl -2.032 -3.615 1.075
H 0.271 -4.135 -0.775
C -0.441 2.902 -1.318
N -3.424 -1.140 2.901
H 3.401 2.670 -1.563
C -0.018 -2.112 0.101
C 0.021 -3.105 -0.996
C 0.806 -0.136 1.201
H 1.502 0.691 1.237
C -0.939 -2.262 1.138
C 1.909 -0.877 -0.908

Structure: NCc1ccc(/C=C\c2ccccc2)c(/C=N\O)c1Cl